# Calculated conformers of CC(=O)N[C@@H]1C(=O)NC(=O)[C@@H]1C#N (isolated molecules, atoms numbered as in the SMILES, hydrogens last, from a machine-learned potential, ±0.4 kJ/mol)

{"conformer": "1", "shape": "C1-C2-N4-C5 174°; C2-N4-C5-C6 -172°", "energy_above_the_lowest_kj_per_mol": 0.0}
{"conformer": "2", "shape": "C1-C2-N4-C5 -180°; C2-N4-C5-C6 53°", "energy_above_the_lowest_kj_per_mol": 1.8}
{"conformer": "3", "shape": "C1-C2-N4-C5 -14°; C2-N4-C5-C6 -80°", "energy_above_the_lowest_kj_per_mol": 25.4}
{"conformer": "4", "shape": "C1-C2-N4-C5 -16°; C2-N4-C5-C6 -165°", "energy_above_the_lowest_kj_per_mol": 27.6}